Heats of reaction, calculated (gas phase, 298.15 K, ±3 kJ/mol)

reaction: type; reaction enthalpy (kJ/mol); ΔG (kJ/mol)
O=C(O)C1COC(O)(Cl)C1 + Cl (hydrogen chloride) = O=C(O)C1COC(O)C1 + ClCl (chlorine): reverse of the chlorination of a saturated carbon; 139.5; 138.9
O=C(O)C1CC(O)OC1Cl + Cl (hydrogen chloride) = O=C(O)C1COC(O)C1 + ClCl (chlorine): reverse of the chlorination of a saturated carbon; 134.4; 134.1